**Bond strengths (calculated, isolated molecules, 298.15 K, machine-learned potential, ±0.5 kcal/mol)**

Cn1cnc(C(N)=O)n1

bond: radicals formed | bond dissociation enthalpy (kcal/mol)
C-H: Cn1[c]nc(C(N)=O)n1 + hydrogen atom, [H] | 118.6
N-H: Cn1cnc(C([NH])=O)n1 + hydrogen atom, [H] | 115.5
C-C: Cn1cn[c]n1 + N[C]=O | 106.9
C-N: Cn1cnc([C]=O)n1 + amino radical, [NH2] | 102.4
C-N: methyl radical, [CH3] + NC(=O)C1=N[N]C=N1 | 97.1
C-H: [CH2]n1cnc(C(N)=O)n1 + hydrogen atom, [H] | 96.0

COC1CC(C#N)CN1

C-C: COC1C[CH]CN1 + [C]#N | 118.5
C-H: COC1[CH]C(C#N)CN1 + hydrogen atom, [H] | 100.3
N-H: COC1CC(C#N)C[N]1 + hydrogen atom, [H] | 96.3
C-H: [CH2]OC1CC(C#N)CN1 + hydrogen atom, [H] | 95.7
C-H: CO[C]1CC(C#N)CN1 + hydrogen atom, [H] | 94.6
C-H: COC1CC(C#N)[CH]N1 + hydrogen atom, [H] | 92.6
C-H: COC1C[C](C#N)CN1 + hydrogen atom, [H] | 89.4
C-O: methoxy radical, C[O] + N#CC1C[CH]NC1 | 84.0
C-O: methyl radical, [CH3] + N#CC1CNC([O])C1 | 83.3